# Calculated effects of one substituent (gas phase, 298.15 K)

## Deprotonation enthalpy (±0.5 kcal/mol)

substituent,molecule,product,deprotonation enthalpy (kcal/mol)
fluoro,N#CN1CC(F)CC1=O,N#CN1CC(F)[CH-]C1=O,341.5
formyl,N#CN1CC(C=O)CC1=O,N#CN1CC(C=O)[CH-]C1=O,343.0
trifluoromethyl,N#CN1CC(C(F)(F)F)CC1=O,N#CN1CC(C(F)(F)F)[CH-]C1=O,343.8
hydroxy,N#CN1CC(O)CC1=O,N#CN1CC(O)[CH-]C1=O,344.0
methylthio,CSC1CC(=O)N(C#N)C1,CSC1[CH-]C(=O)N(C#N)C1,344.6
acetyl,CC(=O)C1CC(=O)N(C#N)C1,CC(=O)C1[CH-]C(=O)N(C#N)C1,345.3
ethynyl,C#CC1CC(=O)N(C#N)C1,C#CC1[CH-]C(=O)N(C#N)C1,350.2
amino,N#CN1CC(N)CC1=O,N#CN1CC(N)[CH-]C1=O,350.7
benzyl,N#CN1CC(Cc2ccccc2)CC1=O,N#CN1CC(Cc2ccccc2)[CH-]C1=O,352.0
tert-butyl,CC(C)(C)C1CC(=O)N(C#N)C1,CC(C)(C)C1[CH-]C(=O)N(C#N)C1,352.4
isopropyl,CC(C)C1CC(=O)N(C#N)C1,CC(C)C1[CH-]C(=O)N(C#N)C1,354.0
H,N#CN1CCCC1=O,N#CN1CC[CH-]C1=O,355.5

## Hydrogenation of the C=O bond with [H][H] (±0.4 kcal/mol)

substituent,molecule,product,reaction enthalpy (kcal/mol)
H,O=CCBr,OCCBr,-20.8
aminomethyl,NCC(=O)CBr,NCC(O)CBr,-19.1
allyl,C=CCC(=O)CBr,C=CCC(O)CBr,-18.6
hydroxymethyl,O=C(CO)CBr,OCC(O)CBr,-18.6
benzyl,O=C(CBr)Cc1ccccc1,OC(CBr)Cc1ccccc1,-18.3
2-hydroxyethyl,O=C(CBr)CCO,OCCC(O)CBr,-17.6

## Oxidation of the sulfur atom with hydrogen peroxide with OO (±0.8 kcal/mol)

substituent,molecule,product,reaction enthalpy (kcal/mol)
2-thienyl,CC#CCC(=O)SCc1cccs1,CC#CCC(=O)S(=O)Cc1cccs1 + O,-43.6
4-chlorophenyl,CC#CCC(=O)SCc1ccc(Cl)cc1,CC#CCC(=O)S(=O)Cc1ccc(Cl)cc1 + O,-43.0
hydroxymethyl,CC#CCC(=O)SCCO,CC#CCC(=O)S(=O)CCO + O,-42.7
amino,CC#CCC(=O)SCN,CC#CCC(=O)S(=O)CN + O,-41.9
H,CC#CCC(=O)SC,CC#CCC(=O)S(C)=O + O,-41.8
2-oxopropyl,CC#CCC(=O)SCCC(C)=O,CC#CCC(=O)S(=O)CCC(C)=O + O,-41.7
difluoromethyl,CC#CCC(=O)SCC(F)F,CC#CCC(=O)S(=O)CC(F)F + O,-40.4